Calculated reaction enthalpies from bond strengths (gas phase, 298.15 K, bond dissociation enthalpies in kcal/mol, machine-learned potential, ±0.5 kcal/mol)

NCCCC=O + chlorine (ClCl) → hydrogen chloride (Cl) + NCC(Cl)CC=O; broken H-C in NCCCC=O 100.2, Cl-Cl in chlorine (ClCl) 57.8; formed H-Cl in hydrogen chloride (Cl) 103.0, C-Cl in NCC(Cl)CC=O 86.5; ΔH 158.0 - 189.5 = -31.5 kcal/mol

NCCCCC(N)=O + hydrogen bromide (Br) → NC(=O)CCCBr + methylamine (CN); broken C-C in NCCCCC(N)=O 83.1, Br-H in hydrogen bromide (Br) 87.2; formed C-Br in NC(=O)CCCBr 72.7, C-H in methylamine (CN) 92.7; ΔH 170.3 - 165.4 = 4.9 kcal/mol